## Geometry of N#C[C@@H]1CC[C@@H]2CN(C(=O)Oc3cccc(O)c3)[C@H]21, C14H14N2O3 (calculated, isolated molecules, Å, at the energy minimum)

33
N#C[C@@H]1CC[C@@H]2CN(C(=O)Oc3cccc(O)c3)[C@H]21 C14H14N2O3
N 1.67 0.85 2.45
C 1.60 1.38 1.43
C 1.46 2.05 0.14
C 1.13 3.60 0.27
C 0.01 3.96 -0.78
C 0.10 2.73 -1.67
C -0.81 1.73 -2.44
N -0.02 0.67 -1.74
C -0.55 -0.58 -1.47
O -1.41 -1.12 -2.12
O 0.08 -1.06 -0.38
C -0.27 -2.27 0.21
C -0.72 -3.38 -0.49
C -0.97 -4.54 0.24
C -0.77 -4.60 1.61
C -0.30 -3.47 2.28
O -0.10 -3.56 3.62
C -0.05 -2.30 1.58
C 0.24 1.63 -0.66
H 2.37 1.90 -0.44
H 0.79 3.81 1.28
H 2.03 4.17 0.10
H 0.23 4.90 -1.28
H -0.96 4.04 -0.30
H 1.03 2.77 -2.23
H -1.85 1.73 -2.12
H -0.73 1.71 -3.52
H -0.89 -3.34 -1.55
H -1.32 -5.42 -0.28
H -0.95 -5.50 2.18
H 0.25 -2.73 3.95
H 0.32 -1.41 2.08
H -0.62 1.64 0.03

Rotational constants (GHz): 0.694, 0.236, 0.182